# Electron affinities of radicals (calculated, isolated molecules, 298.15 K, machine-learned potential, ±2 kJ/mol)

{"radical": "[CH2]C(=O)N1CC(C=O)CC1=O", "anion": "[CH2-]C(=O)N1CC(C=O)CC1=O", "electron_affinity_kj_per_mol": 215}
{"radical": "CC(=O)N1C[C](C=O)CC1=O", "anion": "CC(=O)N1C[C-](C=O)CC1=O", "electron_affinity_kj_per_mol": 220}
{"radical": "CC(=O)N1CC(C=O)[CH]C1=O", "anion": "CC(=O)N1CC(C=O)[CH-]C1=O", "electron_affinity_kj_per_mol": 254}